Computed reaction enthalpies from bond strengths (isolated molecules, 298.15 K, bond dissociation enthalpies in kcal/mol, from a machine-learned potential, ±0.5 kcal/mol)

COC(C)COC(C)=O + Br -> COC(C)CBr + CC(=O)O: ΔH -4.0 kcal/mol
  broken: C-O in COC(C)COC(C)=O 90.0, Br-H in Br 87.2
  formed: C-Br in COC(C)CBr 71.9, O-H in CC(=O)O 109.3